Calculated bonds broken and formed (isolated molecules, 298.15 K, bond dissociation enthalpies in kJ/mol, ±2 kJ/mol)

CCCC=CCC(N)=O + C (methane) → CC(N)=O (acetamide) + CC=CCCC
Broken: C-C in CCCC=CCC(N)=O 306, C-H in C (methane) 438
Formed: C-C in CC(N)=O (acetamide) 367, C-H in CC=CCCC 365
ΔH = 744 - 732 = 12 kJ/mol

C#CCC=CC=Cc1ccc(OC)cc1 + O (water) → COc1ccc(O)cc1 + C#CCC=CC=C
Broken: C-C in C#CCC=CC=Cc1ccc(OC)cc1 499, O-H in O (water) 496
Formed: C-O in COc1ccc(O)cc1 463, C-H in C#CCC=CC=C 468
ΔH = 995 - 931 = 64 kJ/mol

C=CC(C)CCBr + Br (hydrogen bromide) → BrBr (bromine) + C=CC(C)CC
Broken: Br-C in C=CC(C)CCBr 301, Br-H in Br (hydrogen bromide) 365
Formed: Br-Br in BrBr (bromine) 192, C-H in C=CC(C)CC 424
ΔH = 666 - 616 = 50 kJ/mol

C#Cc1nc2ccc(OC(C)=O)cc2[nH]1 + ClCl (chlorine) → C#Cc1nc2ccc(Cl)cc2[nH]1 + CC(=O)OCl
Broken: C-O in C#Cc1nc2ccc(OC(C)=O)cc2[nH]1 418, Cl-Cl in ClCl (chlorine) 242
Formed: C-Cl in C#Cc1nc2ccc(Cl)cc2[nH]1 405, O-Cl in CC(=O)OCl 197
ΔH = 660 - 602 = 58 kJ/mol

CC(O)C(C)(C)C + OO (hydrogen peroxide) → CC(O)C(C)(C)O + CO (methanol)
Broken: C-C in CC(O)C(C)(C)C 360, O-O in OO (hydrogen peroxide) 210
Formed: C-O in CC(O)C(C)(C)O 406, C-O in CO (methanol) 384
ΔH = 570 - 790 = -220 kJ/mol